Electron affinities of radicals (computed, isolated molecules, 298.15 K, ±1.8 kJ/mol):

radical	anion	electron affinity (kJ/mol)
C=C[C](Br)C=O	C=C[C-](Br)C=O	217